Calculated electron affinities of radicals (isolated molecules, 298.15 K, ±2 kJ/mol):

| radical | anion | electron affinity (kJ/mol) |
| --- | --- | --- |
| FC(F)(F)C1=N[N]N=N1 | FC(F)(F)c1nn[n-]n1 | 473.3 |